# Calculated conformers of CCc1c[nH]c(C(=O)O)n1 (gas phase, atoms numbered as in the SMILES, hydrogens last, from a machine-learned potential, ±0.004 eV)

conformer: shape | ΔE (eV)
- 1: C1-C2-C3-C4 115°; N5-C6-C7-O8 0°; C6-C7-O9-H18 0°; hydrogen bond O9-H···N10 2.16 Å | 0.000
- 2: C1-C2-C3-C4 116°; N5-C6-C7-O8 0°; C6-C7-O9-H18 -180° | 0.106
- 3: C1-C2-C3-C4 116°; N5-C6-C7-O8 179°; C6-C7-O9-H18 180° | 0.189